**Computed conformers (isolated molecules, atoms numbered as in the SMILES, hydrogens last, machine-learned potential, ±0.1 kcal/mol)**

CC(=O)c1cc(C(=O)O)cc(CN)n1:

conformer	shape	relative energy (kcal/mol)
1	C1-C2-C4-C5 180°; C5-C6-C7-O8 0°; C6-C7-O9-H19 -180°; C10-C11-C12-N13 19°; C11-C12-N13-H23 75°	0.00
2	C1-C2-C4-C5 -179°; C5-C6-C7-O8 0°; C6-C7-O9-H19 180°; C10-C11-C12-N13 -130°; C11-C12-N13-H23 62°	0.08
3	C1-C2-C4-C5 -180°; C5-C6-C7-O8 180°; C6-C7-O9-H19 -180°; C10-C11-C12-N13 180°; C11-C12-N13-H23 -56°	0.15
4	C1-C2-C4-C5 179°; C5-C6-C7-O8 179°; C6-C7-O9-H19 180°; C10-C11-C12-N13 -76°; C11-C12-N13-H23 -65°	0.59

CC(=O)c1cc(C(C)(C)C)cc(C(N)=O)n1:

conformer	shape	relative energy (kcal/mol)
1	C1-C2-C4-C5 180°; C5-C6-C7-C8 -179°; C11-C12-C13-N14 -179°; C12-C13-N14-H31 -1°	0.00
2	C1-C2-C4-C5 0°; C5-C6-C7-C8 180°; C11-C12-C13-N14 180°; C12-C13-N14-H31 180°	4.13
3	C1-C2-C4-C5 0°; C5-C6-C7-C8 0°; C11-C12-C13-N14 179°; C12-C13-N14-H31 1°	4.15
4	C1-C2-C4-C5 -179°; C5-C6-C7-C8 -180°; C11-C12-C13-N14 -34°; C12-C13-N14-H31 -24°	8.03